Enthalpies of isomers (computed, isolated molecules, 298.15 K)

C15H17N3O2S (±4 kJ/mol):

isomer,enthalpy above the lowest of these (kJ/mol)
CNc1ccnc2c(OC(=O)[C@H]3CCCSC3)cncc12,0.0
NS(=O)(=O)c1cc2c(c(Nc3ccccc3)c1)CCCN2,18.3
CCOc1ccnc(CC(=O)c2cncc(N)c2C)c1S,49.0
CSc1ccc(OCOc2ncnc3c2CNCC3)cc1,80.8

C13H20N6O4Si (±1.4 kJ/mol):

isomer,enthalpy above the lowest of these (kJ/mol)
C[Si](C)(C)[C@]1(C(N)=O)O[C@@]2(O)[C@@H](C(=O)Nc3cncnn3)CN[C@H]21,0.0
C[Si](C)(C)[C@]1(C(N)=O)O[C@]2(O)[C@@H](C(=O)Nc3cncnn3)CN[C@H]21,167.5
C[Si](C)(C)[C@]1(C(N)=O)O[C@]2(O)[C@@H]1NC[C@@H]2C(=O)Nc1cncnn1,167.8